## Calculated conformers (gas phase, atoms numbered as in the SMILES, hydrogens last, ±0.4 kJ/mol)

### C=CCN/C=C/SC

conformer: shape | relative energy (kJ/mol)
1: C1-C2-C3-N4 -120°; C2-C3-N4-C5 -180°; C3-N4-C5-C6 11°; C5-C6-S7-C8 -109° | 0.00
2: C1-C2-C3-N4 -1°; C2-C3-N4-C5 -74°; C3-N4-C5-C6 -7°; C5-C6-S7-C8 -116° | 1.08
3: C1-C2-C3-N4 127°; C2-C3-N4-C5 72°; C3-N4-C5-C6 13°; C5-C6-S7-C8 117° | 2.14
4: C1-C2-C3-N4 1°; C2-C3-N4-C5 75°; C3-N4-C5-C6 5°; C5-C6-S7-C8 -108° | 2.43
5: C1-C2-C3-N4 122°; C2-C3-N4-C5 76°; C3-N4-C5-C6 -147°; C5-C6-S7-C8 -119° | 5.18

### C=CCN/C=C\SC

1: C1-C2-C3-N4 0°; C2-C3-N4-C5 76°; C3-N4-C5-C6 -155°; C5-C6-S7-C8 -79° | 0.00
2: C1-C2-C3-N4 122°; C2-C3-N4-C5 166°; C3-N4-C5-C6 154°; C5-C6-S7-C8 79° | 2.96
3: C1-C2-C3-N4 122°; C2-C3-N4-C5 80°; C3-N4-C5-C6 -154°; C5-C6-S7-C8 -78° | 3.40
4: C1-C2-C3-N4 -8°; C2-C3-N4-C5 163°; C3-N4-C5-C6 153°; C5-C6-S7-C8 82° | 4.00
5: C1-C2-C3-N4 -120°; C2-C3-N4-C5 65°; C3-N4-C5-C6 -155°; C5-C6-S7-C8 -82° | 4.31

### NS(=O)(=O)[C@@H]1[C@@H]2CCNC[C@H]2O[C@H]2CCN[C@H]12

1: H18-N1-S2-O3 71°; N1-S2-C5-C6 178°; S2 on C5 axial; C7 on C6 equatorial; C10 on C11 equatorial; C14 on C13 equatorial; N16 on C17 equatorial; C5 on C6 equatorial; O12 on C11 equatorial; hydrogen bond N1-H···N16 2.02 Å | 0.00
2: H18-N1-S2-O3 -159°; N1-S2-C5-C6 178°; S2 on C5 axial; C7 on C6 equatorial; C10 on C11 equatorial; C14 on C13 equatorial; N16 on C17 equatorial; C5 on C6 equatorial; O12 on C11 equatorial; hydrogen bond N1-H···N16 2.01 Å | 0.44
3: H18-N1-S2-O3 -91°; N1-S2-C5-C6 -177°; S2 on C5 axial; C7 on C6 equatorial; C10 on C11 equatorial; C14 on C13 equatorial; N16 on C17 equatorial; C5 on C6 equatorial; O12 on C11 equatorial; hydrogen bond N1-H···N16 2.23 Å | 3.45
4: H18-N1-S2-O3 -131°; N1-S2-C5-C6 -77°; S2 on C5 axial; C7 on C6 equatorial; C10 on C11 equatorial; C14 on C13 equatorial; N16 on C17 equatorial; C5 on C6 equatorial; O12 on C11 equatorial; hydrogen bond N16-H···O3 2.10 Å | 10.10
5: H18-N1-S2-O3 -129°; N1-S2-C5-C6 -79°; S2 on C5 axial; C7 on C6 equatorial; C10 on C11 equatorial; C14 on C13 equatorial; N16 on C17 equatorial; C5 on C6 equatorial; O12 on C11 equatorial; hydrogen bond N16-H···O3 2.09 Å | 11.05

### NS(=O)(=O)[C@@H]1[C@H]2CCNC[C@@H]2O[C@@H]2CCN[C@@H]12

1: H18-N1-S2-O3 -34°; N1-S2-C5-C6 -168°; S2 on C5 equatorial; C7 on C6 equatorial; C10 on C11 equatorial; C14 on C13 equatorial; N16 on C17 equatorial; C5 on C6 equatorial; O12 on C11 equatorial; hydrogen bond N1-H···N16 2.14 Å | 0.00
2: H18-N1-S2-O3 40°; N1-S2-C5-C6 -177°; S2 on C5 equatorial; C7 on C6 equatorial; C10 on C11 equatorial; C14 on C13 equatorial; N16 on C17 equatorial; C5 on C6 equatorial; O12 on C11 equatorial; hydrogen bond N1-H···N16 2.28 Å | 0.21
3: H18-N1-S2-O3 -163°; N1-S2-C5-C6 174°; S2 on C5 equatorial; C7 on C6 equatorial; C10 on C11 equatorial; C14 on C13 equatorial; N16 on C17 equatorial; C5 on C6 equatorial; O12 on C11 equatorial; hydrogen bond N1-H···N16 2.11 Å | 1.75
4: H18-N1-S2-O3 132°; N1-S2-C5-C6 -85°; S2 on C5 equatorial; C7 on C6 equatorial; C10 on C11 equatorial; C14 on C13 equatorial; N16 on C17 equatorial; C5 on C6 equatorial; O12 on C11 equatorial; hydrogen bond N16-H···O4 2.24 Å | 2.15
5: H18-N1-S2-O3 42°; N1-S2-C5-C6 95°; S2 on C5 equatorial; C7 on C6 equatorial; C10 on C11 equatorial; C14 on C13 equatorial; N16 on C17 equatorial; C5 on C6 equatorial; O12 on C11 equatorial; hydrogen bond N1-H···N16 2.29 Å | 7.99